Computed bond dissociation enthalpy by substituent (gas phase, 298.15 K, from a machine-learned potential, ±0.6 kcal/mol)

substituent,molecule,product,bond dissociation enthalpy (kcal/mol)
dimethylamino,CN(C)COC(=O)C(O)[N+](=O)[O-],CN(C)COC(=O)[CH][N+](=O)[O-] + [OH],97.2
acetoxy,CC(=O)OCOC(=O)C(O)[N+](=O)[O-],CC(=O)OCOC(=O)[CH][N+](=O)[O-] + [OH],97.3
ethyl,CCCOC(=O)C(O)[N+](=O)[O-],CCCOC(=O)[CH][N+](=O)[O-] + [OH],97.9
bromo,O=C(OCBr)C(O)[N+](=O)[O-],O=C([CH][N+](=O)[O-])OCBr + [OH],96.3
nitro,O=C(OC[N+](=O)[O-])C(O)[N+](=O)[O-],O=C([CH][N+](=O)[O-])OC[N+](=O)[O-] + [OH],96.0

substituent,molecule,product,bond dissociation enthalpy (kcal/mol)
tert-butyl,CC(C)(C)COc1cccc(C(C)(C)C)c1,CC(C)(C)COc1[c]c(C(C)(C)C)ccc1 + [H],111.3
amino,CC(C)(C)c1cccc(OCN)c1,CC(C)(C)c1[c]c(OCN)ccc1 + [H],110.3
H,COc1cccc(C(C)(C)C)c1,COc1[c]c(C(C)(C)C)ccc1 + [H],111.2
acetyl,CC(=O)COc1cccc(C(C)(C)C)c1,CC(=O)COc1[c]c(C(C)(C)C)ccc1 + [H],111.2
fluoro,CC(C)(C)c1cccc(OCF)c1,CC(C)(C)c1[c]c(OCF)ccc1 + [H],112.0